# Heats of reaction, calculated (gas phase, 298.15 K, machine-learned potential, ±0.6 kcal/mol)

reaction: type | heat of reaction (kcal/mol) | Gibbs energy of reaction (kcal/mol)
COC1CCCOCC1 + ClCl ⇌ COC1CCCOC(Cl)C1 + Cl: chlorination of a saturated carbon | -35.1 | -34.6
COC1CCCOCS1 + OO ⇌ COC1CCCOCS1=O + O: oxidation of the sulfur atom with hydrogen peroxide | -47.3 | -46.1
COC1CCCS1 + OO ⇌ COC1CCCS1=O + O: oxidation of the sulfur atom with hydrogen peroxide | -48.4 | -47.6
COC1CCCSCC1 + OO ⇌ COC1CCCS(=O)CC1 + O: oxidation of the sulfur atom with hydrogen peroxide | -51.8 | -50.4